**Conformers (computed, isolated molecules, atoms numbered as in the SMILES, hydrogens last, from a machine-learned potential, ±0.1 kcal/mol)**

**ClC[C@H]1C[C@@H]1/C=C/c1ccco1**

| conformer | shape | ΔE (kcal/mol) |
| --- | --- | --- |
| 1 | Cl1-C2-C3-C4 -150°; C4-C5-C6-C7 20°; C6-C7-C8-C9 -179° | 0.00 |
| 2 | Cl1-C2-C3-C4 81°; C4-C5-C6-C7 19°; C6-C7-C8-C9 -179° | 0.13 |
| 3 | Cl1-C2-C3-C4 -152°; C4-C5-C6-C7 -99°; C6-C7-C8-C9 179° | 0.15 |
| 4 | Cl1-C2-C3-C4 -153°; C4-C5-C6-C7 -97°; C6-C7-C8-C9 -4° | 1.52 |
| 5 | Cl1-C2-C3-C4 80°; C4-C5-C6-C7 -33°; C6-C7-C8-C9 -2° | 1.97 |

**ClC[C@H]1C[C@@H]1/C=C\c1ccco1**

| conformer | shape | ΔE (kcal/mol) |
| --- | --- | --- |
| 1 | Cl1-C2-C3-C4 82°; C4-C5-C6-C7 149°; C6-C7-C8-C9 -179° | 0.00 |
| 2 | Cl1-C2-C3-C4 -151°; C4-C5-C6-C7 148°; C6-C7-C8-C9 -179° | 0.28 |
| 3 | Cl1-C2-C3-C4 82°; C4-C5-C6-C7 130°; C6-C7-C8-C9 -26° | 0.99 |
| 4 | Cl1-C2-C3-C4 -34°; C4-C5-C6-C7 148°; C6-C7-C8-C9 -178° | 1.00 |
| 5 | Cl1-C2-C3-C4 -39°; C4-C5-C6-C7 171°; C6-C7-C8-C9 18° | 1.32 |

**ClC/C=C\[C@H]1C[C@H]1Cc1ccccc1**

| conformer | shape | ΔE (kcal/mol) |
| --- | --- | --- |
| 1 | Cl1-C2-C3-C4 -113°; C3-C4-C5-C6 -164°; C6-C7-C8-C9 151°; C7-C8-C9-C10 55° | 0.00 |
| 2 | Cl1-C2-C3-C4 112°; C3-C4-C5-C6 159°; C6-C7-C8-C9 166°; C7-C8-C9-C10 -62° | 0.11 |
| 3 | Cl1-C2-C3-C4 -107°; C3-C4-C5-C6 41°; C6-C7-C8-C9 154°; C7-C8-C9-C10 61° | 0.98 |
| 4 | Cl1-C2-C3-C4 122°; C3-C4-C5-C6 -151°; C6-C7-C8-C9 -89°; C7-C8-C9-C10 -92° | 1.34 |

**ClC/C=C/[C@H]1C[C@H]1Cl**

| conformer | shape | ΔE (kcal/mol) |
| --- | --- | --- |
| 1 | Cl1-C2-C3-C4 -118°; C3-C4-C5-C6 25° | 0.00 |
| 2 | Cl1-C2-C3-C4 119°; C3-C4-C5-C6 29° | 0.23 |
| 3 | Cl1-C2-C3-C4 -2°; C3-C4-C5-C6 25° | 0.91 |